# Calculated enthalpies of homolysis (isolated molecules, 298.15 K, machine-learned potential, ±0.5 kcal/mol)

## N#CCC=CC=CN

{"bond": "C-H", "radicals_formed": "N#C[CH]C=CC=CN + [H]", "enthalpy_of_homolysis_kcal_per_mol": 74.1}
{"bond": "N-H", "radicals_formed": "N#CCC=CC=C[NH] + [H]", "enthalpy_of_homolysis_kcal_per_mol": 83.5}
{"bond": "C-C", "radicals_formed": "[CH2]C#N + [CH]=CC=CN", "enthalpy_of_homolysis_kcal_per_mol": 95.4}
{"bond": "C-C", "radicals_formed": "[C]#N + [CH2]C=CC=CN", "enthalpy_of_homolysis_kcal_per_mol": 99.7}
{"bond": "C-H", "radicals_formed": "N#CCC=[C]C=CN + [H]", "enthalpy_of_homolysis_kcal_per_mol": 99.9}
{"bond": "C-N", "radicals_formed": "[CH]=CC=CCC#N + [NH2]", "enthalpy_of_homolysis_kcal_per_mol": 104.2}
{"bond": "C-H", "radicals_formed": "N#CCC=C[C]=CN + [H]", "enthalpy_of_homolysis_kcal_per_mol": 106.4}
{"bond": "C-H", "radicals_formed": "N#CCC=CC=[C]N + [H]", "enthalpy_of_homolysis_kcal_per_mol": 108.0}
{"bond": "C-H", "radicals_formed": "N#CC[C]=CC=CN + [H]", "enthalpy_of_homolysis_kcal_per_mol": 111.2}
{"bond": "C-C", "radicals_formed": "[CH]=CCC#N + [CH]=CN", "enthalpy_of_homolysis_kcal_per_mol": 120.0}

## COc1ccc2cc(F)oc2c1

{"bond": "C-O", "radicals_formed": "[CH3] + [O]c1ccc2cc(F)oc2c1", "enthalpy_of_homolysis_kcal_per_mol": 61.5}
{"bond": "C-H", "radicals_formed": "[CH2]Oc1ccc2cc(F)oc2c1 + [H]", "enthalpy_of_homolysis_kcal_per_mol": 97.7}
{"bond": "C-O", "radicals_formed": "C[O] + Fc1cc2cc[c]cc2o1", "enthalpy_of_homolysis_kcal_per_mol": 101.6}
{"bond": "C-H", "radicals_formed": "COc1[c]cc2cc(F)oc2c1 + [H]", "enthalpy_of_homolysis_kcal_per_mol": 113.5}
{"bond": "C-H", "radicals_formed": "COc1c[c]c2cc(F)oc2c1 + [H]", "enthalpy_of_homolysis_kcal_per_mol": 113.6}
{"bond": "C-H", "radicals_formed": "COc1[c]c2oc(F)cc2cc1 + [H]", "enthalpy_of_homolysis_kcal_per_mol": 115.5}
{"bond": "C-H", "radicals_formed": "COc1ccc2[c]c(F)oc2c1 + [H]", "enthalpy_of_homolysis_kcal_per_mol": 122.0}
{"bond": "C-F", "radicals_formed": "COc1ccc2c[c]oc2c1 + [F]", "enthalpy_of_homolysis_kcal_per_mol": 131.2}